Tautomers, computed (isolated molecules, 298.15 K, machine-learned potential, ±0.4 kcal/mol):

| tautomer A | tautomer B | ΔH (A to B) (kcal/mol) | ΔG (A to B) (kcal/mol) |
| --- | --- | --- | --- |
| COC(=S)CSC | COC(S)=CSC | 14.5 | 13.9 |
| formylcyclopentane, O=CC1CCCC1 | OC=C1CCCC1 | 7.0 | 7.2 |
| COCOC(=O)CCl | COCOC(O)=CCl | 21.2 | 21.3 |
| C=CCOC(=O)CCl | C=CCOC(O)=CCl | 22.9 | 23.4 |
| NC(=O)CC=CCC=O | NC(O)=CC=CC=CO | 23.5 | 23.3 |
| NC(=O)CC=CCC=O | N=C(O)CC=CC=CO | 17.1 | 17.1 |
| NC(=O)CC=CCC=O | N=C(O)CC=CCC=O | 13.2 | 13.0 |
| NC(=O)CC=CCC=O | NC(O)=CC=CCC=O | 19.8 | 20.2 |
| CC(=O)CC(=O)OCN | C=C(O)C=C(O)OCN | 28.8 | 30.1 |
| CC(=O)CC(=O)OCN | CC(O)=CC(=O)OCN | -3.1 | -1.8 |
| CC(=O)CC(=O)OCN | C=C(O)CC(=O)OCN | 9.1 | 10.3 |
| CN(C)CC(=O)OCN | CN(C)C=C(O)OCN | 20.9 | 20.8 |